**Computed bond dissociation enthalpy by substituent (isolated molecules, 298.15 K, ±3 kJ/mol)**

substituent    molecule                              product                                      bond dissociation enthalpy (kJ/mol)
dimethylamino  CN(C)CC(=O)C(=O)Cc1ccc(Cl)cc1         [CH2]N(C)C + O=[C]C(=O)Cc1ccc(Cl)cc1         310
carboxy        O=C(O)CC(=O)C(=O)Cc1ccc(Cl)cc1        [CH2]C(=O)O + O=[C]C(=O)Cc1ccc(Cl)cc1        329
nitro          O=C(Cc1ccc(Cl)cc1)C(=O)C[N+](=O)[O-]  O=[C]C(=O)Cc1ccc(Cl)cc1 + [CH2][N+](=O)[O-]  332
cyclopropyl    O=C(Cc1ccc(Cl)cc1)C(=O)CC1CC1         O=[C]C(=O)Cc1ccc(Cl)cc1 + [CH2]C1CC1         346
H              CC(=O)C(=O)Cc1ccc(Cl)cc1              [CH3] + O=[C]C(=O)Cc1ccc(Cl)cc1              355
tert-butyl     CC(C)(C)CC(=O)C(=O)Cc1ccc(Cl)cc1      [CH2]C(C)(C)C + O=[C]C(=O)Cc1ccc(Cl)cc1      358

substituent      molecule                           product                                    bond dissociation enthalpy (kJ/mol)
tert-butyl       CC(C)(C)c1cc2ccc(C(=O)O)cc2o1      CC(C)(C)c1cc2ccc(C(=O)O)[c]c2o1 + [H]      485
amino            Nc1cc2ccc(C(=O)O)cc2o1             Nc1cc2ccc(C(=O)O)[c]c2o1 + [H]             486
cyclopropyl      O=C(O)c1ccc2cc(C3CC3)oc2c1         O=C(O)c1[c]c2oc(C3CC3)cc2cc1 + [H]         486
methyl           Cc1cc2ccc(C(=O)O)cc2o1             Cc1cc2ccc(C(=O)O)[c]c2o1 + [H]             486
acetamido        CC(=O)Nc1cc2ccc(C(=O)O)cc2o1       CC(=O)Nc1cc2ccc(C(=O)O)[c]c2o1 + [H]       486
phenyl           O=C(O)c1ccc2cc(-c3ccccc3)oc2c1     O=C(O)c1[c]c2oc(-c3ccccc3)cc2cc1 + [H]     486
hydroxymethyl    O=C(O)c1ccc2cc(CO)oc2c1            O=C(O)c1[c]c2oc(CO)cc2cc1 + [H]            486
methylthio       CSc1cc2ccc(C(=O)O)cc2o1            CSc1cc2ccc(C(=O)O)[c]c2o1 + [H]            486
vinyl            C=Cc1cc2ccc(C(=O)O)cc2o1           C=Cc1cc2ccc(C(=O)O)[c]c2o1 + [H]           486
hydroxy          O=C(O)c1ccc2cc(O)oc2c1             O=C(O)c1[c]c2oc(O)cc2cc1 + [H]             486
acetoxy          CC(=O)Oc1cc2ccc(C(=O)O)cc2o1       CC(=O)Oc1cc2ccc(C(=O)O)[c]c2o1 + [H]       487
ethynyl          C#Cc1cc2ccc(C(=O)O)cc2o1           C#Cc1cc2ccc(C(=O)O)[c]c2o1 + [H]           487
methoxycarbonyl  COC(=O)c1cc2ccc(C(=O)O)cc2o1       COC(=O)c1cc2ccc(C(=O)O)[c]c2o1 + [H]       487
formyl           O=Cc1cc2ccc(C(=O)O)cc2o1           O=Cc1cc2ccc(C(=O)O)[c]c2o1 + [H]           487
fluoro           O=C(O)c1ccc2cc(F)oc2c1             O=C(O)c1[c]c2oc(F)cc2cc1 + [H]             488
chloro           O=C(O)c1ccc2cc(Cl)oc2c1            O=C(O)c1[c]c2oc(Cl)cc2cc1 + [H]            488
bromo            O=C(O)c1ccc2cc(Br)oc2c1            O=C(O)c1[c]c2oc(Br)cc2cc1 + [H]            488
methylsulfonyl   CS(=O)(=O)c1cc2ccc(C(=O)O)cc2o1    CS(=O)(=O)c1cc2ccc(C(=O)O)[c]c2o1 + [H]    488
cyano            N#Cc1cc2ccc(C(=O)O)cc2o1           N#Cc1cc2ccc(C(=O)O)[c]c2o1 + [H]           489
nitro            O=C(O)c1ccc2cc([N+](=O)[O-])oc2c1  O=C(O)c1[c]c2oc([N+](=O)[O-])cc2cc1 + [H]  490

substituent     molecule                              product                                    bond dissociation enthalpy (kJ/mol)
amino           NCNS(=O)(=O)c1cccc(C2CC2)c1           NCN[S](=O)=O + [c]1cccc(C2CC2)c1           349
cyclopropyl     O=S(=O)(NCC1CC1)c1cccc(C2CC2)c1       O=[S](=O)NCC1CC1 + [c]1cccc(C2CC2)c1       354
vinyl           C=CCNS(=O)(=O)c1cccc(C2CC2)c1         C=CCN[S](=O)=O + [c]1cccc(C2CC2)c1         354
mercapto        O=S(=O)(NCS)c1cccc(C2CC2)c1           O=[S](=O)NCS + [c]1cccc(C2CC2)c1           355
hydroxymethyl   O=S(=O)(NCCO)c1cccc(C2CC2)c1          O=[S](=O)NCCO + [c]1cccc(C2CC2)c1          356
ethynyl         C#CCNS(=O)(=O)c1cccc(C2CC2)c1         C#CCN[S](=O)=O + [c]1cccc(C2CC2)c1         356
carboxy         O=C(O)CNS(=O)(=O)c1cccc(C2CC2)c1      O=C(O)CN[S](=O)=O + [c]1cccc(C2CC2)c1      357
methyl          CCNS(=O)(=O)c1cccc(C2CC2)c1           CCN[S](=O)=O + [c]1cccc(C2CC2)c1           357
formyl          O=CCNS(=O)(=O)c1cccc(C2CC2)c1         O=CCN[S](=O)=O + [c]1cccc(C2CC2)c1         358
carbamoyl       NC(=O)CNS(=O)(=O)c1cccc(C2CC2)c1      NC(=O)CN[S](=O)=O + [c]1cccc(C2CC2)c1      358
tert-butyl      CC(C)(C)CNS(=O)(=O)c1cccc(C2CC2)c1    CC(C)(C)CN[S](=O)=O + [c]1cccc(C2CC2)c1    358
fluoro          O=S(=O)(NCF)c1cccc(C2CC2)c1           O=[S](=O)NCF + [c]1cccc(C2CC2)c1           358
H               CNS(=O)(=O)c1cccc(C2CC2)c1            CN[S](=O)=O + [c]1cccc(C2CC2)c1            358
methylthio      CSCNS(=O)(=O)c1cccc(C2CC2)c1          CSCN[S](=O)=O + [c]1cccc(C2CC2)c1          359
chloro          O=S(=O)(NCCl)c1cccc(C2CC2)c1          O=[S](=O)NCCl + [c]1cccc(C2CC2)c1          361
acetamido       CC(=O)NCNS(=O)(=O)c1cccc(C2CC2)c1     CC(=O)NCN[S](=O)=O + [c]1cccc(C2CC2)c1     364
bromo           O=S(=O)(NCBr)c1cccc(C2CC2)c1          O=[S](=O)NCBr + [c]1cccc(C2CC2)c1          364
cyano           N#CCNS(=O)(=O)c1cccc(C2CC2)c1         N#CCN[S](=O)=O + [c]1cccc(C2CC2)c1         364
methylsulfonyl  CS(=O)(=O)CNS(=O)(=O)c1cccc(C2CC2)c1  CS(=O)(=O)CN[S](=O)=O + [c]1cccc(C2CC2)c1  365
hydroxy         O=S(=O)(NCO)c1cccc(C2CC2)c1           O=[S](=O)NCO + [c]1cccc(C2CC2)c1           366